## Calculated proton affinities (isolated molecules, 298.15 K, ±0.5 kcal/mol)

### CC(=O)OCOC(=O)CCN

ion formed: atom; proton affinity (kcal/mol)
- CC(=O)OCOC(=O)CC[NH3+]: N; 230.5
- CC(=[OH+])OCOC(=O)CCN: O; 209.7

### CC(=O)OCOC(=O)CCO

- CC(=O)OCOC(=[OH+])CCO: O; 208.4
- CC(=[OH+])OCOC(=O)CCO: O; 205.8
- CC(=O)OCOC(=O)CC[OH2+]: O; 202.5

### CC(=O)OCOC(=O)CCl

- CC(=[OH+])OCOC(=O)CCl: O; 199.9
- CC(=O)OCOC(=[OH+])CCl: O; 199.3
- CC(=O)[OH+]COC(=O)CCl: O; 181.5

### CC(=O)OCOC(=O)CF

- CC(=[OH+])OCOC(=O)CF: O; 199.2
- CC(=O)OCOC(=[OH+])CF: O; 198.4

### CC(=O)OCOC(=O)CO

- CC(=O)OCOC(=[OH+])CO: O; 200.3
- CC(=[OH+])OCOC(=O)CO: O; 199.2
- CC(=O)OCOC(=O)C[OH2+]: O; 190.3
- CC(=O)OC[OH+]C(=O)CO: O; 185.1

### CC(=O)OCOC(=O)CON=O

- CC(=[OH+])OCOC(=O)CON=O: O; 200.0
- CC(=O)OCOC(=[OH+])CON=O: O; 199.6

### CC(=O)OCOC(=O)CO[N+](=O)[O-]

- CC(=[OH+])OCOC(=O)CO[N+](=O)[O-]: O; 197.9
- CC(=O)OCOC(=[OH+])CO[N+](=O)[O-]: O; 197.5
- CC(=O)[OH+]COC(=O)CO[N+](=O)[O-]: O; 176.4

### CC(=O)OCOC(=O)CS

- CC(=O)OCOC(=[OH+])CS: O; 203.7
- CC(=[OH+])OCOC(=O)CS: O; 203.3
- CC(=O)OCOC(=O)C[SH2+]: S; 191.6
- CC(=O)OC[OH+]C(=O)CS: O; 184.8